Distorted molecules: calculated positions (Å) and forces (eV/Å, ±0.009); atoms in the order of the SMILES, hydrogens last

## N#CC(=O)/C=C\CO

Energy above the relaxed shape: 0.27 eV

13
positions, forces
N 3.17 -1.76 2.03 -0.02 0.00 -0.03
C 2.36 -1.35 1.31 -0.03 0.04 0.04
C 1.31 -0.82 0.42 -0.23 0.12 -0.10
O 1.33 -1.09 -0.76 0.03 -0.03 -0.06
C 0.30 0.02 1.08 -1.72 1.15 -0.13
C -0.77 0.62 0.45 4.74 -3.80 -2.56
C -0.99 0.46 -1.06 -0.36 0.47 0.93
O -2.16 1.21 -1.32 -0.11 0.02 -0.28
H 0.40 0.17 2.14 0.13 -0.08 0.03
H -1.43 1.18 0.95 -2.43 2.07 1.89
H -0.13 0.83 -1.63 0.03 0.03 0.16
H -1.11 -0.59 -1.33 0.01 -0.02 0.15
H -2.34 1.17 -2.25 -0.05 0.02 -0.04

## C=CC/C=[O+]\[O-]

Energy above the relaxed shape: 0.65 eV

12
positions, forces
C -1.35 0.92 -1.34 2.40 1.56 1.67
C -0.34 1.09 -0.39 -6.24 -8.59 -2.20
C -0.06 -0.15 0.51 0.55 1.55 -0.21
C 1.32 -0.63 0.34 -0.02 -0.04 0.08
O 1.78 -1.57 1.07 0.07 -0.04 -0.02
O 0.93 -2.08 1.99 -0.03 -0.01 -0.01
H -1.93 0.01 -1.48 0.25 -0.03 0.27
H -1.57 1.76 -1.97 -0.18 -0.05 -0.16
H 0.16 1.90 -0.28 3.30 5.49 0.73
H -0.17 0.11 1.57 0.04 -0.11 0.06
H -0.73 -1.01 0.38 -0.12 0.27 -0.24
H 2.03 -0.26 -0.38 -0.01 -0.01 0.02

## C=C[C@@H]1CC[C@H]1N(C)C

Energy above the relaxed shape: 0.25 eV

24
positions, forces
C 3.06 -0.82 -0.51 0.13 -0.14 0.10
C 2.10 -0.46 0.35 -0.29 0.62 -0.90
C 1.05 0.57 -0.01 -0.29 -2.06 5.72
C 0.90 1.74 1.05 0.02 0.11 -0.81
C -0.63 1.66 0.86 0.07 -0.08 0.04
C -0.44 0.21 0.38 0.28 0.34 -0.72
N -1.26 -0.25 -0.71 -0.18 0.01 0.06
C -2.66 -0.28 -0.31 -0.04 -0.02 -0.01
C -0.84 -1.56 -1.16 0.02 -0.01 0.01
H 3.81 -1.55 -0.25 0.01 0.00 -0.02
H 3.11 -0.38 -1.50 0.01 -0.01 -0.01
H 2.08 -0.92 1.34 -0.18 0.17 -0.03
H 1.11 0.91 -0.96 0.22 1.15 -3.28
H 1.19 1.45 2.06 0.08 -0.19 -0.16
H 1.40 2.66 0.78 -0.07 0.09 0.11
H -1.27 1.83 1.72 -0.01 0.00 0.01
H -0.96 2.28 0.02 0.00 0.00 0.00
H -0.48 -0.48 1.24 0.23 0.01 -0.08
H -2.97 0.71 0.01 0.00 -0.01 -0.01
H -3.27 -0.58 -1.15 -0.01 0.00 0.01
H -2.83 -0.98 0.52 -0.01 0.01 -0.01
H 0.20 -1.53 -1.47 -0.01 0.00 0.00
H -0.94 -2.32 -0.36 0.00 0.01 -0.01
H -1.45 -1.87 -2.01 0.00 0.00 0.00

## COCOC(C)=N

Energy above the relaxed shape: 1.14 eV

16
positions, forces
C -1.17 -0.77 2.32 0.10 1.64 -0.45
O -1.89 -0.41 1.10 -0.59 0.10 1.33
C -1.23 -0.62 -0.07 3.80 0.14 4.52
O -0.15 0.37 -0.06 -0.06 0.48 0.29
C 0.69 0.37 -1.07 -3.66 -4.74 -5.30
C 1.63 1.41 -1.10 3.19 3.26 -1.35
N 0.44 -0.51 -2.11 1.67 2.44 3.00
H -1.87 -0.62 3.16 0.23 -0.41 -0.57
H -0.29 -0.10 2.51 -0.79 -0.42 -0.47
H -0.79 -1.78 2.23 -0.11 -0.60 0.08
H -0.71 -1.55 0.01 0.29 -1.17 -0.63
H -1.81 -0.52 -0.86 -2.61 0.54 -3.43
H 2.37 1.38 -1.99 -1.49 -0.12 1.31
H 2.24 1.33 -0.24 0.88 -0.01 1.12
H 1.24 2.47 -1.03 -0.11 -1.28 -0.24
H 1.19 -0.41 -2.83 -0.74 0.17 0.79

## C[C@@H](F)[SiH3]

Energy above the relaxed shape: 0.30 eV

11
positions, forces
C -1.17 -0.14 -0.75 -1.19 -1.08 1.11
C 0.08 0.53 -0.38 3.59 -0.07 -1.27
F -0.01 1.90 -0.06 -0.69 -0.30 -0.05
Si 1.13 -0.26 1.03 -1.67 -1.33 -0.35
H -1.03 -1.20 -1.02 0.36 0.64 -0.02
H -1.83 -0.18 0.11 -0.29 0.16 -0.04
H -1.67 0.36 -1.55 -0.43 0.42 -0.67
H 0.75 0.50 -1.32 -0.67 0.14 1.12
H 2.35 0.48 1.27 0.41 0.24 0.11
H 0.17 -0.29 2.19 0.55 0.12 -0.11
H 1.39 -1.74 0.67 0.03 1.06 0.17

## FC(F)(F)c1ccc(CC[C@@H](Br)C(F)(F)F)cc1

Energy above the relaxed shape: 6.96 eV

27
positions, forces
F 0.02 3.25 -3.73 1.34 -1.30 1.82
C 0.93 2.43 -3.06 0.29 -0.68 -4.46
F 2.13 3.09 -3.10 -1.87 -0.99 0.39
F 1.08 1.31 -4.06 -0.15 2.38 2.46
C 0.50 1.80 -1.71 20.17 5.06 -11.75
C -0.61 1.75 -1.50 -23.74 -2.23 6.83
C -0.95 1.16 -0.23 -3.74 2.04 -0.92
C -0.07 0.79 0.68 3.97 -0.51 -2.88
C -0.39 0.09 1.85 0.68 8.96 7.11
C -0.93 -1.17 1.87 -3.82 -1.21 -0.43
C -0.12 -2.10 1.23 3.08 -1.47 -5.74
Br 1.56 -2.39 2.15 -0.19 -0.39 0.00
C -0.88 -3.33 0.91 1.66 -5.79 0.66
F -1.91 -3.32 0.11 -0.02 1.34 -0.13
F -0.01 -4.30 0.34 -1.03 1.78 0.55
F -1.32 -4.00 2.05 0.32 1.34 -0.75
C 1.29 0.90 0.20 0.49 0.07 0.22
C 1.57 1.45 -1.06 5.29 -2.27 5.51
H -1.49 2.08 -2.05 0.87 0.10 -0.27
H -1.96 1.33 0.12 -0.18 -0.64 -0.38
H 0.45 0.27 2.63 -0.84 -0.96 -1.30
H -1.19 0.89 2.49 1.60 -2.19 -1.77
H -1.25 -1.42 2.82 -0.21 -0.90 1.95
H -1.86 -1.14 1.31 -0.62 0.00 -0.42
H 0.26 -1.69 0.03 -1.26 -1.07 3.60
H 2.08 0.62 0.89 0.17 -0.09 -0.09
H 2.67 1.63 -1.35 -2.26 -0.36 0.21